**Bond lengths and angles of CC(=O)OC[C@H](C(=O)NCN)N(C)C (computed, gas phase, atoms numbered as in the SMILES, hydrogens last)**

| bond | length (Å) |
| --- | --- |
| C1-C2 | 1.495 |
| C2=O3 | 1.205 |
| C2-O4 | 1.350 |
| O4-C5 | 1.426 |
| C5-C6 | 1.532 |
| C6-C7 | 1.532 |
| C7=O8 | 1.224 |
| C7-N9 | 1.344 |
| N9-C10 | 1.461 |
| C10-N11 | 1.440 |
| C6-N12 | 1.461 |
| N12-C13 | 1.460 |
| N12-C14 | 1.457 |
| C1-H15 | 1.089 |
| C1-H16 | 1.087 |
| C1-H17 | 1.084 |
| C5-H18 | 1.085 |
| C5-H19 | 1.089 |
| C6-H20 | 1.099 |
| N9-H21 | 1.007 |
| C10-H22 | 1.088 |
| C10-H23 | 1.088 |
| N11-H24 | 1.012 |
| N11-H25 | 1.012 |
| C13-H26 | 1.099 |
| C13-H27 | 1.088 |
| C13-H28 | 1.088 |
| C14-H29 | 1.088 |
| C14-H30 | 1.100 |
| C14-H31 | 1.087 |

| angle | value (degrees) |
| --- | --- |
| C1-C2-O3 | 125.7 |
| C1-C2-O4 | 110.7 |
| O3-C2-O4 | 123.6 |
| C2-O4-C5 | 116.6 |
| O4-C5-C6 | 109.7 |
| C5-C6-C7 | 108.9 |
| C5-C6-N12 | 111.4 |
| C7-C6-N12 | 110.6 |
| C6-C7-O8 | 121.2 |
| C6-C7-N9 | 115.2 |
| O8-C7-N9 | 123.5 |
| C7-N9-C10 | 121.4 |
| N9-C10-N11 | 115.8 |
| C6-N12-C13 | 109.4 |